**Computed enthalpies of homolysis (isolated molecules, 298.15 K, from a machine-learned potential, ±2 kJ/mol)**

CC(=O)CC(N)O:

bond,radicals formed,enthalpy of homolysis (kJ/mol)
C-C,[CH3] + NC(O)C[C]=O,360.3
C-C,C[C]=O + [CH2]C(N)O,363.5
C-C,[CH2]C(C)=O + N[CH]O,350.5
C-N,CC(=O)C[CH]O + [NH2],370.3
C-O,CC(=O)C[CH]N + [OH],398.8
C-H,[CH2]C(=O)CC(N)O + [H],403.3
C-H,CC(=O)[CH]C(N)O + [H],396.6
C-H,CC(=O)C[C](N)O + [H],392.9
N-H,CC(=O)CC([NH])O + [H],430.4
O-H,CC(=O)CC(N)[O] + [H],452.9

CC(C)CC(C)(C)Br:

bond,radicals formed,enthalpy of homolysis (kJ/mol)
C-C,[CH3] + C[CH]CC(C)(C)Br,358.2
C-C,C[CH]C + [CH2]C(C)(C)Br,346.7
C-C,[CH2]C(C)C + C[C](C)Br,356.3
C-C,C[C](Br)CC(C)C + [CH3],356.1
C-Br,C[C](C)CC(C)C + [Br],286.3
C-H,[CH2]C(C)CC(C)(C)Br + [H],423.2
C-H,C[C](C)CC(C)(C)Br + [H],394.7
C-H,CC(C)[CH]C(C)(C)Br + [H],395.4
C-H,[CH2]C(C)(Br)CC(C)C + [H],410.6

C=CC=COCc1ccc(N)cc1:

bond,radicals formed,enthalpy of homolysis (kJ/mol)
C-C,[CH]=C + [CH]=COCc1ccc(N)cc1,488.8
C-O,[CH]=CC=C + Nc1ccc(C[O])cc1,423.8
C-O,C=CC=C[O] + [CH2]c1ccc(N)cc1,177.9
C-C,[CH2]OC=CC=C + Nc1cc[c]cc1,425.8
C-N,C=CC=COCc1cc[c]cc1 + [NH2],436.8
C-H,[CH]=CC=COCc1ccc(N)cc1 + [H],468.3
C-H,C=[C]C=COCc1ccc(N)cc1 + [H],432.1
C-H,C=C[C]=COCc1ccc(N)cc1 + [H],434.3
C-H,C=CC=[C]OCc1ccc(N)cc1 + [H],457.9
C-H,C=CC=CO[CH]c1ccc(N)cc1 + [H],355.8
C-H,C=CC=COCc1[c]cc(N)cc1 + [H],471.8
C-H,C=CC=COCc1c[c]c(N)cc1 + [H],473.6
N-H,C=CC=COCc1ccc([NH])cc1 + [H],379.4

Nc1ccnc(F)c1:

bond,radicals formed,enthalpy of homolysis (kJ/mol)
C-N,[NH2] + Fc1c[c]ccn1,449.0
C-F,Nc1c[c]ncc1 + [F],530.4
N-H,[NH]c1ccnc(F)c1 + [H],407.2
C-H,Nc1[c]cnc(F)c1 + [H],482.0
C-H,Nc1c[c]nc(F)c1 + [H],454.5
C-H,Nc1[c]c(F)ncc1 + [H],484.2

CC(=O)NCNC(=O)Cc1cccs1:

bond,radicals formed,enthalpy of homolysis (kJ/mol)
C-C,[CH3] + O=[C]NCNC(=O)Cc1cccs1,373.1
C-N,C[C]=O + [NH]CNC(=O)Cc1cccs1,413.7
C-N,CC([NH])=O + [CH2]NC(=O)Cc1cccs1,390.0
C-N,[CH2]NC(C)=O + [NH]C(=O)Cc1cccs1,398.5
C-N,CC(=O)NC[NH] + O=[C]Cc1cccs1,422.3
C-C,CC(=O)NCN[C]=O + [CH2]c1cccs1,311.4
C-C,[CH2]C(=O)NCNC(C)=O + [c]1cccs1,437.5
C-H,[CH2]C(=O)NCNC(=O)Cc1cccs1 + [H],411.0
N-H,CC(=O)[N]CNC(=O)Cc1cccs1 + [H],459.0
C-H,CC(=O)N[CH]NC(=O)Cc1cccs1 + [H],393.1
N-H,CC(=O)NC[N]C(=O)Cc1cccs1 + [H],458.8
C-H,CC(=O)NCNC(=O)[CH]c1cccs1 + [H],343.0
C-H,CC(=O)NCNC(=O)Cc1[c]ccs1 + [H],482.5
C-H,CC(=O)NCNC(=O)Cc1c[c]cs1 + [H],483.8
C-H,CC(=O)NCNC(=O)Cc1cc[c]s1 + [H],491.8

NNc1ncn[nH]1:

bond,radicals formed,enthalpy of homolysis (kJ/mol)
N-N,[NH2] + [NH]c1ncn[nH]1,226.8
C-N,[NH]N + [c]1ncn[nH]1,390.5
N-H,[NH]Nc1ncn[nH]1 + [H],340.6
N-H,N[N]c1ncn[nH]1 + [H],308.7
C-H,NNc1n[c]n[nH]1 + [H],494.6
N-H,NNC1=NC=N[N]1 + [H],384.9

CN(CF)C(=O)CCO:

bond,radicals formed,enthalpy of homolysis (kJ/mol)
C-N,[CH3] + O=C(CCO)[N]CF,389.2
C-N,C[N]C(=O)CCO + [CH2]F,403.1
C-F,[CH2]N(C)C(=O)CCO + [F],453.4
C-N,C[N]CF + O=[C]CCO,392.6
C-C,CN([C]=O)CF + [CH2]CO,374.3
C-C,[CH2]C(=O)N(C)CF + [CH2]O,362.0
C-O,[CH2]CC(=O)N(C)CF + [OH],407.0
C-H,[CH2]N(CF)C(=O)CCO + [H],399.5
C-H,CN([CH]F)C(=O)CCO + [H],414.4
C-H,CN(CF)C(=O)[CH]CO + [H],404.5
C-H,CN(CF)C(=O)C[CH]O + [H],399.0
O-H,CN(CF)C(=O)CC[O] + [H],454.3

N#Cc1cccc2ccccc12:

bond,radicals formed,enthalpy of homolysis (kJ/mol)
C-C,[C]#N + [c]1cccc2ccccc12,563.5
C-H,N#Cc1[c]ccc2ccccc12 + [H],479.0
C-H,N#Cc1c[c]cc2ccccc12 + [H],475.2
C-H,N#Cc1cc[c]c2ccccc12 + [H],474.2
C-H,N#Cc1cccc2[c]cccc12 + [H],474.8
C-H,N#Cc1cccc2c[c]ccc12 + [H],473.1
C-H,N#Cc1cccc2cc[c]cc12 + [H],473.2
C-H,N#Cc1cccc2ccc[c]c12 + [H],478.0